Computed geometry (gas phase, Å, at the energy minimum)

20
C8H6N4OS
H -2.136 0.059 3.759
N 0.747 -0.015 -1.215
C 0.765 0.083 0.142
N 1.670 -0.060 -3.349
C -0.602 -0.010 0.758
O 1.767 0.232 0.816
N 4.040 0.219 -2.691
C -2.851 -0.257 0.471
H -3.673 -0.390 -0.219
H 0.165 0.214 2.737
C 3.218 0.202 -1.660
C -3.079 -0.178 1.840
S 3.142 0.044 -4.035
C -0.723 0.080 2.139
C 1.852 0.042 -2.046
H -0.162 -0.137 -1.640
H 3.575 0.303 -0.650
C -1.994 -0.006 2.689
N -1.636 -0.176 -0.071
H -4.086 -0.249 2.224

Structure: O=C(Nc1cnsn1)c1ccccn1

22
C9H8O5
H -1.178 1.549 4.789
O 0.880 -2.556 -1.785
O 0.770 0.877 -1.932
H 1.410 0.714 4.532
H -2.351 0.839 2.405
C -0.722 1.056 3.949
H 0.569 0.995 -4.557
H 1.146 -1.989 0.675
C -1.333 0.690 2.718
C 0.750 -1.444 -1.344
C 0.906 -1.088 0.113
C 0.574 0.654 3.860
C -0.359 0.094 1.974
H -1.024 1.201 -3.806
C -0.382 -0.485 0.633
O -0.081 -0.602 -3.402
C -0.356 0.492 -4.288
H 1.718 -0.373 0.242
O 0.817 0.067 2.667
C 0.472 -0.246 -2.255
O -1.402 -0.494 -0.028
H -0.822 0.049 -5.158

Structure: COC(=O)C(=O)CC(=O)c1ccco1

45
C14H25NO4S
O 0.871 1.757 -0.975
H -3.699 -2.082 0.603
O 0.255 -1.434 0.535
H 0.350 -3.396 0.962
H -1.242 -2.223 -2.269
O -0.694 -0.739 -3.570
S 1.349 -1.169 -1.840
C 0.625 -0.341 -3.271
C -1.220 -0.348 -1.171
C 0.190 -0.533 -0.544
C -1.444 -1.165 -2.445
H 2.823 1.649 2.592
C -2.741 -2.060 0.081
O 3.186 0.817 -0.253
H 4.110 2.683 0.068
H 0.155 -0.111 2.437
H -0.884 2.972 -0.174
H -1.268 0.704 -1.463
C 3.850 1.774 0.607
C -0.300 -2.739 0.383
H -2.488 -1.070 -2.743
C -0.705 2.711 0.863
C 2.640 1.834 1.538
H -0.242 -3.056 -0.659
C 2.111 0.647 0.719
C -0.193 0.915 2.371
H 1.254 -0.600 -4.121
H 2.194 -0.319 1.212
H 4.744 1.335 1.049
H -3.266 -0.122 -0.648
H -1.641 2.818 1.414
N -0.284 1.330 0.986
H -1.698 -2.384 1.937
H 0.461 1.559 2.974
H 1.786 1.633 -1.272
H 2.045 2.733 1.412
C 0.722 0.821 0.059
H 0.657 0.733 -3.103
H -2.189 -0.079 0.733
H 0.009 3.434 1.282
H -2.000 -3.850 1.017
C -2.390 -0.599 -0.201
H -1.190 0.959 2.817
H -2.898 -2.600 -0.855
C -1.713 -2.799 0.926

Structure: CN(C)[C@@](O)([C@@H]1CCO1)[C@@]12OCCCC[C@@H]1COCS2

45
C14H25NO4S
C -2.608 -0.473 -0.533
C -1.529 -1.865 -2.070
C -0.132 0.246 -0.779
C -1.604 0.677 -0.623
H 1.208 1.006 1.422
H -1.241 -1.032 2.290
H 1.349 -3.341 1.001
H 2.375 -1.576 2.075
H -0.435 2.194 -2.533
N -0.052 -1.747 0.712
H 3.870 0.367 2.224
H -1.274 -2.777 2.016
C 2.109 -0.618 0.113
H 4.748 -0.162 0.764
H -1.846 1.109 -1.598
H -2.384 -1.167 0.276
C 3.772 -0.100 1.245
H 0.112 -2.030 2.826
O -2.699 -1.169 -1.769
H -1.310 -2.597 -1.295
H -0.154 -3.752 0.184
O 0.716 1.340 -1.021
H -3.598 -0.049 -0.375
C 0.593 -0.471 0.417
H -1.187 1.706 1.255
H 1.073 -2.837 -0.683
H -2.479 3.215 -1.063
O 2.831 0.611 0.407
H 2.282 -0.923 -0.917
C 2.936 -1.374 1.167
H 1.136 2.905 -2.184
H 3.442 -2.273 0.828
C -1.756 3.166 -0.243
H 0.331 3.637 0.046
H -2.877 1.669 0.797
O 0.518 0.340 1.567
H -0.420 4.462 -1.309
H -1.680 -2.363 -3.025
C -0.370 3.506 -0.782
C 0.603 -2.971 0.289
S -0.064 -0.803 -2.312
H -2.050 3.933 0.476
C -0.634 -1.894 2.033
C -1.862 1.788 0.408
C 0.243 2.483 -1.726

Structure: CN(C)[C@@](O)([C@@H]1CCO1)[C@]12OCCCC[C@@H]1COCS2

45
C14H25NO4S
C -1.714 1.870 -0.569
H -3.451 -0.771 1.656
C 2.884 -1.432 -1.442
H -1.241 -1.974 0.996
H -0.955 -0.336 -2.822
H 2.319 -1.536 -2.364
O -0.153 -1.474 -0.999
C 2.032 -0.888 -0.286
H 3.894 -2.888 -0.111
C 1.810 1.359 -2.031
C -0.029 0.306 0.630
C -0.195 3.110 0.712
H 2.501 0.867 -2.730
C -0.768 -1.664 1.927
H 3.822 -0.922 -1.632
O 0.151 -0.589 1.716
H -2.978 1.704 1.632
C -2.825 -0.280 2.408
H -0.154 -2.490 2.286
C -1.499 0.711 0.428
H 2.618 -3.637 -1.106
H 2.336 1.585 -1.109
C 0.626 -0.351 -0.643
H -2.330 -2.184 3.283
H 0.416 4.008 0.679
O -0.755 2.920 -0.544
N 0.624 0.568 -1.769
H -1.994 -0.144 -0.042
H -3.492 0.030 3.214
H 0.264 -2.210 -0.524
H -2.702 2.298 -0.365
C 0.007 0.130 -3.004
H 0.622 -0.576 -3.579
H -0.964 3.224 1.480
H -1.479 1.392 2.495
C -1.814 -1.279 2.952
H -0.147 1.016 -3.623
H -1.703 1.499 -1.587
H -1.300 -0.860 3.820
H 1.506 2.310 -2.472
C 2.947 -2.720 -0.622
S 0.944 1.766 1.184
O 1.951 -2.219 0.306
C -2.191 0.963 1.786
H 2.558 -0.210 0.385

Structure: CN(C)[C@@](O)([C@@H]1CCO1)[C@]12OCCCC[C@H]1COCS2